Enthalpies of homolysis, calculated (gas phase, 298.15 K, ±0.4 kcal/mol)

NC(=O)CC=CCO

bond	radicals formed	enthalpy of homolysis (kcal/mol)
C-C	N[C]=O + [CH2]C=CCO	73.9
C-H	NC(=O)CC=C[CH]O + [H]	77.3
C-O	[CH2]C=CCC(N)=O + [OH]	80.2
C-H	NC(=O)[CH]C=CCO + [H]	83.3
C-C	[CH2]C(N)=O + [CH]=CCO	99.2
C-C	[CH]=CCC(N)=O + [CH2]O	99.5
C-N	[NH2] + O=[C]CC=CCO	100.1
O-H	NC(=O)CC=CC[O] + [H]	106.7
C-H	NC(=O)C[C]=CCO + [H]	107.3
C-H	NC(=O)CC=[C]CO + [H]	107.6
N-H	[NH]C(=O)CC=CCO + [H]	113.5

NC(=O)CC=CCl

bond	radicals formed	enthalpy of homolysis (kcal/mol)
C-C	N[C]=O + [CH2]C=CCl	71.6
C-H	NC(=O)[CH]C=CCl + [H]	82.7
C-Cl	[CH]=CCC(N)=O + [Cl]	96.2
C-C	[CH2]C(N)=O + [CH]=CCl	99.3
C-N	[NH2] + O=[C]CC=CCl	99.5
C-H	NC(=O)C[C]=CCl + [H]	109.1
C-H	NC(=O)CC=[C]Cl + [H]	110.1
N-H	[NH]C(=O)CC=CCl + [H]	112.5